Computed reaction energies (isolated molecules, 298.15 K, ±3 kJ/mol)

| reaction | type | heat of reaction (kJ/mol) | Gibbs energy of reaction (kJ/mol) |
| --- | --- | --- | --- |
| NC(=O)N1CC([N+](=O)[O-])CC1=O + chlorine (ClCl) → NC(=O)N1CC(Cl)([N+](=O)[O-])CC1=O + hydrogen chloride (Cl) | chlorination of a saturated carbon | -99.9 | -96.8 |
| NC(=O)N1CC([N+](=O)[O-])CC1=O + 3 hydrogen ([H][H]) → NC(=O)N1CC(N)CC1=O + 2 water (O) | reduction of the nitro group with hydrogen | -446.2 | -432.1 |
| NC(=O)N1CC([N+](=O)[O-])CC1=O + water (O) → ammonia (N) + O=C(O)N1CC([N+](=O)[O-])CC1=O | hydrolysis of the C(=O)-N bond | 16.5 | 18.7 |
| NC(=O)N1CC([N+](=O)[O-])CC1=O + chlorine (ClCl) → NC(=O)N1C(=O)CC([N+](=O)[O-])C1Cl + hydrogen chloride (Cl) | chlorination of a saturated carbon | -119.6 | -116.2 |